Computed positions (Å) and forces (eV/Å, ±0.009), a distorted molecule. Atoms in the order of the SMILES, hydrogens last

CO/C(CCC(=O)O)=N/COC(C)=O

Energy above the relaxed shape: 1.89 eV

{"atoms": ["C", "O", "C", "C", "C", "C", "O", "O", "N", "C", "O", "C", "C", "O", "H", "H", "H", "H", "H", "H", "H", "H", "H", "H", "H", "H", "H"],
 "positions": [[-3.16, -0.78, 0.43], [-2.29, 0.16, 1.05], [-0.96, -0.25, 1.02], [-0.13, 0.88, 1.67], [0.08, 1.95, 0.64], [0.94, 3.08, 1.23], [1.56, 3.02, 2.22], [1.11, 4.03, 0.48], [-0.6, -1.35, 0.6], [0.73, -1.73, 0.43], [1.04, -2.28, -0.79], [1.17, -1.44, -1.82], [1.32, -2.07, -3.13], [1.15, -0.31, -1.61], [-4.2, -0.34, 0.58], [-2.9, -0.93, -0.62], [-3.14, -1.73, 0.97], [-0.62, 1.19, 2.58], [0.89, 0.5, 1.98], [0.53, 1.67, -0.27], [-0.79, 2.51, 0.37], [1.64, 4.82, 0.85], [0.99, -2.5, 1.18], [1.48, -0.88, 0.6], [0.28, -2.7, -3.35], [2.1, -2.83, -3.09], [1.58, -1.37, -3.84]],
 "forces": [[-1.84, 0.61, 0.88], [1.38, -1.19, -0.51], [-0.55, 2.64, 2.01], [1.09, -1.79, -0.61], [0.09, 2.81, 1.64], [-0.82, -4.95, 0.35], [1.74, -1.06, 5.08], [0.57, 7.65, -5.19], [-1.71, -1.06, -1.5], [3.27, 1.07, 2.79], [-0.39, -2.43, -1.38], [-0.19, -2.81, 0.82], [-2.3, -3.9, 0.18], [-0.03, 5.44, 0.0], [1.36, -0.53, -0.53], [-0.08, 0.01, 0.0], [0.18, 0.05, -0.23], [-0.23, 0.32, -0.06], [-1.16, 0.25, -0.3], [0.67, -0.86, -1.0], [-1.09, -0.26, -0.2], [-1.14, -2.42, -0.44], [-0.28, 0.37, -0.59], [-1.05, -0.92, -0.1], [2.59, 1.79, 0.25], [-0.08, -0.09, 0.07], [-0.03, 1.27, -1.42]]}